**Calculated bonds broken and formed (isolated molecules, 298.15 K, bond dissociation enthalpies in kJ/mol, ±2 kJ/mol)**

C=CCOC(=O)C(N)N(C)C + chlorine, ClCl -> C=CCOC(=O)C(N)N(C)CCl + hydrogen chloride, Cl; broken C-H in C=CCOC(=O)C(N)N(C)C 387.1, Cl-Cl in chlorine, ClCl 242.0; formed C-Cl in C=CCOC(=O)C(N)N(C)CCl 334.3, H-Cl in hydrogen chloride, Cl 431.1; ΔH 629.1 - 765.4 = -136.3 kJ/mol